Calculated positions (pm), relaxed molecules. Atoms in no particular order

atom  x (pm)  y (pm)  z (pm)
O1    -107.1  -138.1  82.1
C2    99.2    -77.9   -22.1
H3    29.1    -262.9  -106.4
C4    114.1   -227.3  -48.3
H5    -410.2  265.5   -115.8
H6    100.9   -23.0   -116.4
H7    -16.8   229.8   -62.7
H8    184.1   -41.8   36.2
C9    -274.6  173.6   40.8
C10   238.6   -256.3  -119.0
C11   342.1   -277.3  -177.2
C12   -184.1  115.0   140.3
H13   -226.7  23.0    179.6
H14   432.8   -297.1  -228.6
N15   -54.4   82.1    83.7
H16   111.3   -281.6  46.0
C17   22.8    193.6   32.5
H18   18.1    275.2   104.5
C19   -30.1   -48.5   51.6
C20   -346.0  223.1   -42.7
H21   126.8   165.7   19.8
H22   -170.1  185.4   222.4

Bonds of each atom but hydrogen, with their lengths:
O1: C19 122.0
C2: C4 152.4, H6 109.1, H8 109.1, C19 151.7
C4: C2 152.4, H3 108.9, C10 146.1, H16 108.9
C9: C12 146.7, C20 120.5
C10: C4 146.1, C11 120.6
C11: C10 120.6, H14 106.1
C12: C9 146.7, H13 108.7, N15 145.3, H22 109.1
N15: C12 145.3, C17 145.0, C19 136.7
C17: H7 109.3, N15 145.0, H18 108.9, H21 108.4
C19: O1 122.0, C2 151.7, N15 136.7
C20: H5 106.1, C9 120.5

Double bond: O1=C19
Triple bonds: C9#C20, C10#C11

SMILES: C#CCCC(=O)N(C)CC#C

Atoms in the order of the SMILES: C11, C10, C4, C2, C19, O1, N15, C17, C12, C9, C20

---

atom  x (pm)  y (pm)  z (pm)
H1    -65.5   133.9   -130.1
C2    37.0    135.8   -92.7
H3    51.0    223.9   -30.6
O4    -249.9  -202.8  181.3
C5    137.6   108.2   -206.5
C6    127.2   -42.1   -172.5
H7    217.2   -103.0  -178.0
O8    -38.8   67.9    215.4
H9    -178.1  28.6    354.8
H10   236.3   147.2   -182.0
C11   -199.1  -104.7  227.7
H12   1.9     -188.2  50.6
C13   -82.6   -30.5   159.8
H14   110.9   139.6   -307.1
C15   -32.4   -86.2   30.6
C16   75.2    -1.5    -32.9
H17   48.2    -89.8   -230.5
O18   -236.2  -48.4   342.5
H19   158.7   10.9    36.1
H20   -118.6  -98.3   -35.8

Bonds of each atom but hydrogen, with their lengths:
C2: H1 109.1, H3 108.7, C5 154.4, C16 154.6
O4: C11 119.8
C5: C2 154.4, C6 154.4, H10 108.9, H14 108.7
C6: C5 154.4, H7 108.8, C16 154.4, H17 109.0
O8: C13 121.2
C11: O4 119.8, C13 153.9, O18 133.1
C13: O8 121.2, C11 153.9, C15 149.4
C15: H12 109.5, C13 149.4, C16 150.9, H20 109.5
C16: C2 154.6, C6 154.4, C15 150.9, H19 109.0
O18: H9 97.2, C11 133.1

Double bonds: O4=C11, O8=C13

SMILES: O=C(O)C(=O)CC1CCC1

Atoms in the order of the SMILES: O4, C11, O18, C13, O8, C15, C16, C6, C5, C2

---

atom  x (pm)  y (pm)  z (pm)
H1    -258.9  -264.2  -4.4
H2    118.6   -167.3  -9.5
H3    104.6   299.6   -123.8
H4    -215.9  -343.3  148.3
C5    -138.6  -4.9    5.4
H6    -319.0  -200.6  150.3
C7    -234.1  -247.2  100.4
C8    143.0   200.5   -148.2
H9    -225.8  44.5    49.0
C10   -15.1   189.1   94.2
C11   358.0   146.3   -0.2
P12   -84.9   -141.6  119.2
N13   -33.5   93.6    -13.3
H14   168.5   198.9   -253.8
H15   61.4    -322.1  52.8
H16   -165.4  -44.9   -92.3
C17   261.7   172.2   -67.9
C18   30.1    -228.7  6.2
H19   -92.2   266.4   91.4
H20   -15.4   -249.2  -90.7
H21   443.6   123.7   58.4
H22   82.7    235.3   89.6
H23   -22.2   136.3   189.3
O24   13.7    13.4    -219.8
C25   34.9    93.9    -130.5

Bonds of each atom but hydrogen, with their lengths:
C5: H9 109.3, P12 185.8, N13 145.3, H16 108.9
C7: H1 109.0, H4 108.9, H6 108.9, P12 183.8
C8: H3 109.0, H14 108.6, C17 146.1, C25 152.8
C10: N13 145.0, H19 109.2, H22 108.3, H23 109.0
C11: C17 120.5, H21 106.2
P12: C5 185.8, C7 183.8, C18 183.2
N13: C5 145.3, C10 145.0, C25 135.7
C17: C8 146.1, C11 120.5
C18: H2 108.9, P12 183.2, H15 109.0, H20 109.0
O24: C25 122.1
C25: C8 152.8, N13 135.7, O24 122.1

Double bond: O24=C25
Triple bond: C11#C17

SMILES: C#CCC(=O)N(C)CP(C)C

Atoms in the order of the SMILES: C11, C17, C8, C25, O24, N13, C10, C5, P12, C18, C7

---

atom  x (pm)  y (pm)  z (pm)
C1    48.4    -48.9   142.3
C2    -138.6  198.0   -10.5
C3    133.4   -2.5    -204.5
C4    21.1    6.8     5.8
H5    3.5     -256.1  79.3
H6    -59.9   -50.6   -40.8
H7    -162.5  302.8   0.1
O8    141.3   -12.3   -69.8
C9    -15.8   152.0   12.1
H10   -72.2   50.0    -239.9
H11   127.1   1.7     196.5
H12   -165.2  -97.1   175.8
Br13  38.6    29.0    -465.4
C14   25.5    25.7    -277.5
H15   229.0   -22.4   -250.6
H16   -67.1   -84.3   328.4
H17   -218.8  131.6   -40.1
C18   33.4    -196.5  164.2
C19   -67.5   -101.0  221.9
H20   102.3   -244.7  231.8
H21   64.1    219.2   41.3

Bonds of each atom but hydrogen, with their lengths:
C1: C4 149.9, H11 108.1, C18 150.0, C19 149.9
C2: H7 108.0, C9 133.1, H17 108.2
C3: O8 135.3, C14 133.3, H15 108.0
C4: C1 149.9, H6 109.7, O8 143.3, C9 149.9
O8: C3 135.3, C4 143.3
C9: C2 133.1, C4 149.9, H21 108.4
Br13: C14 188.4
C14: C3 133.3, H10 107.5, Br13 188.4
C18: C1 150.0, H5 108.0, C19 150.4, H20 107.9
C19: C1 149.9, H12 108.1, H16 107.8, C18 150.4

Double bonds: C2=C9, C3=C14

SMILES: C=C[C@@H](O/C=C/Br)C1CC1

Atoms in the order of the SMILES: C2, C9, C4, O8, C3, C14, Br13, C1, C19, C18